## Geometry (calculated, isolated molecules, Å, at the energy minimum)

### C[C@](NO)(c1nc(O)n[nH]1)[C@@H]1COC[C@H]2CCC[C@@H]2C1, C13H22N4O3

42
C13H22N4O3
C -1.5252 -3.8789 0.5523
H 3.2161 1.7047 -1.8815
H -0.4718 2.7169 -3.1628
C -0.6844 -1.8213 -0.3224
H 0.4935 -3.1734 0.8727
C -2.7754 -0.5303 0.3138
H 1.6114 3.3595 -1.8496
N 0.7849 2.7767 -1.7467
C 0.4637 -0.8344 -0.4891
H 0.2307 -3.7644 -0.7697
H -0.2720 0.4114 -2.0642
N 1.0820 3.0906 0.8922
C 1.2295 1.5347 -1.0679
H -1.3647 -4.7936 1.1203
C -1.6607 -1.4408 0.8031
O 3.0238 1.8717 3.3627
C 2.4571 0.9331 -1.7460
H 0.4373 3.7498 0.4950
C -1.1612 1.1308 -0.2897
O -2.3502 0.4402 -0.6293
H -1.3029 2.1645 -0.6051
H -1.9065 -2.8676 2.4337
H -2.1516 -4.1301 -0.3059
H -3.2664 -0.0394 1.1626
N 2.3977 1.3731 1.1679
H -3.2807 -2.8300 1.3474
C 0.0437 0.5367 -1.0257
O 0.4531 2.4665 -3.1055
C 2.3280 2.1670 2.2591
H -1.2460 -1.8832 -1.2618
H -1.0049 1.1361 0.7936
H -1.0896 -0.9243 1.5785
H 2.8394 2.5598 4.0087
H 2.8917 0.1465 -1.1366
H -3.5263 -1.1211 -0.2130
H 0.9683 -0.7171 0.4753
C -2.1919 -2.7732 1.3866
C -0.2355 -3.2308 0.0585
C 1.5879 1.9894 0.3195
H 2.1828 0.5362 -2.7214
H 1.1950 -1.2697 -1.1725
N 1.5505 3.2278 2.1631

Rotational constants (GHz): 0.459, 0.241, 0.201

### C[C@](NO)(c1nnon1)[C@](C)(CO)S(C)(=O)=O, C7H14N4O5S

31
C7H14N4O5S
H -0.0099 3.0256 0.2339
H -0.5556 -0.8178 -2.4197
H -1.0073 -3.6751 0.5420
C 0.9809 0.9918 -1.2935
S 0.7119 1.1026 1.4154
H -0.2455 3.0891 1.9986
C -0.3555 2.4780 1.1045
H -1.3858 2.1560 1.0029
O 0.1422 0.3263 2.4817
N -2.2736 0.6328 -1.1481
C -1.7418 -0.1562 -0.1399
H 3.3730 0.6259 0.4656
O -1.4312 -2.8211 0.6501
N -2.5310 -0.1840 0.8914
C 0.8035 0.0706 -0.0869
N -3.3671 1.0907 -0.7384
N -0.3116 -1.9331 0.7738
C -0.3986 -1.5513 -1.6349
H 2.1241 -1.1392 1.1678
H -1.2005 -2.2825 -1.6834
H 0.0387 1.4398 -1.6024
H -0.4419 -1.4959 1.6822
C 2.0984 -0.7687 0.1425
O -3.5776 0.6037 0.5481
H 1.3855 0.4196 -2.1247
O 3.2712 -0.0722 -0.1901
H 1.7014 1.7737 -1.0675
C -0.4257 -0.8933 -0.2527
O 2.0297 1.6582 1.5932
H 2.0523 -1.6342 -0.5117
H 0.5474 -2.0598 -1.7996

Rotational constants (GHz): 0.643, 0.406, 0.345